Binding of pairs of molecules, calculated (gas phase, best geometry found, against the relaxed molecules far apart, ±0.1 kcal/mol)

{"pair": "C1CCCC1 with C=CC=O", "binding_energy_kcal_per_mol": 2.5, "closest_contact": "H···H 2.56 Å"}
{"pair": "NC(=S)C[SiH3] with Fc1ccccc1", "binding_energy_kcal_per_mol": 5.4, "closest_contact": "H···C 2.60 Å"}
{"pair": "CO[SiH2]OC with CC#N", "binding_energy_kcal_per_mol": 5.0, "closest_contact": "O···H 2.41 Å"}
{"pair": "Nc1ccon1 with C=O", "binding_energy_kcal_per_mol": 7.1, "closest_contact": "H···O 2.02 Å"}

23
C1CCCC1 and C=CC=O, binding energy 2.5 kcal/mol
C 0.1106 -1.9469 0.2713
C -1.3870 -1.6129 0.0807
C -1.4129 -0.4072 -0.8630
C -0.2101 -0.6474 -1.7713
C 0.8682 -1.1248 -0.7955
H 0.2884 -3.0134 0.1409
H 0.4433 -1.6891 1.2756
H -1.8879 -1.4131 1.0258
H -1.8984 -2.4521 -0.3928
H -2.3530 -0.3122 -1.4050
H -1.2631 0.5136 -0.2950
H 0.0898 0.2342 -2.3375
H -0.4449 -1.4393 -2.4867
H 1.3409 -0.2551 -0.3343
H 1.6571 -1.6962 -1.2825
C 1.2850 2.9241 0.3560
C 0.2964 2.4198 1.0987
C 0.5310 1.2484 1.9550
O -0.3288 0.7129 2.6176
H 2.2728 2.4812 0.3795
H 1.1371 3.7769 -0.2891
H -0.7034 2.8323 1.0971
H 1.5687 0.8666 1.9544

24
NC(=S)C[SiH3] and Fc1ccccc1, binding energy 5.4 kcal/mol
N -0.3952 -1.7875 -0.5471
C -1.6976 -1.5685 -0.7715
S -2.5745 -2.4552 -1.8540
C -2.2839 -0.4134 -0.0234
Si -2.4425 1.0635 -1.1880
H 0.0728 -2.4941 -1.0866
H 0.1374 -1.2214 0.0919
H -1.6704 -0.1376 0.8360
H -3.2825 -0.6755 0.3209
H -3.6177 0.9199 -2.0591
H -2.5797 2.2928 -0.3757
H -1.2150 1.1707 -2.0002
F 3.3430 0.1848 -1.4522
C 2.5694 0.3144 -0.3658
C 2.7353 -0.5794 0.6783
C 1.9281 -0.4398 1.8041
C 0.9802 0.5781 1.8688
C 0.8369 1.4612 0.8017
C 1.6333 1.3333 -0.3316
H 3.4814 -1.3565 0.6039
H 2.0431 -1.1271 2.6298
H 0.3604 0.6845 2.7474
H 0.1018 2.2528 0.8475
H 1.5360 2.0000 -1.1751

19
CO[SiH2]OC and CC#N, binding energy 5.0 kcal/mol
C 1.1863 1.6135 0.0811
O 0.3614 0.7842 0.8914
Si -1.2295 1.1069 1.0827
O -2.0405 1.1832 -0.3218
C -2.1790 0.0688 -1.1953
H 0.9809 1.4421 -0.9745
H 1.0323 2.6689 0.3138
H 2.2236 1.3588 0.2835
H -1.7130 -0.0025 1.9225
H -1.4191 2.4295 1.6963
H -1.2478 -0.1300 -1.7231
H -2.4691 -0.8276 -0.6430
H -2.9588 0.3040 -1.9139
C 1.6933 -2.1497 0.5439
C 1.3631 -1.7204 -0.8092
N 1.0963 -1.3656 -1.8762
H 1.1458 -3.0563 0.7873
H 2.7589 -2.3489 0.6188
H 1.4150 -1.3588 1.2357